Enthalpies of homolysis of C=CCN=CCCN, computed (isolated molecules, 298.15 K, ±0.5 kcal/mol)

bond: radicals formed; enthalpy of homolysis (kcal/mol)
- C-N: allyl radical ([CH2]C=C) + [N]=CCCN; 60.6
- C-C: [CH2]C=NCC=C + [CH2]N; 72.9
- C-H: C=C[CH]N=CCCN + hydrogen atom ([H]); 78.9
- C-N: [CH2]CC=NCC=C + amino radical ([NH2]); 87.1
- C-C: vinyl radical ([CH]=C) + [CH2]N=CCCN; 89.1
- C-H: C=CCN=C[CH]CN + hydrogen atom ([H]); 89.7
- C-C: [CH]=NCC=C + [CH2]CN; 92.0
- C-H: C=CCN=CC[CH]N + hydrogen atom ([H]); 93.0
- C-H: C=CCN=[C]CCN + hydrogen atom ([H]); 97.3
- N-H: C=CCN=CCC[NH] + hydrogen atom ([H]); 100.9
- C-H: C=[C]CN=CCCN + hydrogen atom ([H]); 108.5
- C-H: [CH]=CCN=CCCN + hydrogen atom ([H]); 111.3